Isomers of C11H22N4SSi, calculated (gas phase, 298.15 K, ±0.012 eV)

| isomer | enthalpy above the lowest of these (eV) |
| --- | --- |
| C[Si](C)(C)[C@H]1CCNN[C@H](Cc2ncns2)C1 | 0.137 |
| C[Si](C)(C)[C@H]1CCNN[C@@H](Cc2ncns2)C1 | 0.000 |